## Conformers (computed, gas phase, atoms numbered as in the SMILES, hydrogens last, from a machine-learned potential, ±0.1 kcal/mol)

### CO/C(CCN)=N/Cc1ccc(N)cc1

conformer: shape, ΔE (kcal/mol)
1: C1-O2-C3-C4 -177°; O2-C3-C4-C5 76°; C3-C4-C5-N6 178°; C4-C5-N6-H23 54°; C3-N7-C8-C9 71°, 0.00
2: C1-O2-C3-C4 -178°; O2-C3-C4-C5 74°; C3-C4-C5-N6 62°; C4-C5-N6-H23 -67°; C3-N7-C8-C9 169°, 0.51
3: C1-O2-C3-C4 -178°; O2-C3-C4-C5 -44°; C3-C4-C5-N6 -59°; C4-C5-N6-H23 72°; C3-N7-C8-C9 78°, 0.68
4: C1-O2-C3-C4 177°; O2-C3-C4-C5 -88°; C3-C4-C5-N6 177°; C4-C5-N6-H23 58°; C3-N7-C8-C9 84°, 1.03
5: C1-O2-C3-C4 179°; O2-C3-C4-C5 -90°; C3-C4-C5-N6 63°; C4-C5-N6-H23 -59°; C3-N7-C8-C9 85°, 1.04

### CO/C(CCN)=N\Cc1ccc(N)cc1

1: C1-O2-C3-C4 2°; O2-C3-C4-C5 -176°; C3-C4-C5-N6 67°; C4-C5-N6-H23 -74°; C3-N7-C8-C9 177°, 0.00
2: C1-O2-C3-C4 0°; O2-C3-C4-C5 176°; C3-C4-C5-N6 -68°; C4-C5-N6-H23 -173°; C3-N7-C8-C9 -87°, 0.06
3: C1-O2-C3-C4 9°; O2-C3-C4-C5 -177°; C3-C4-C5-N6 66°; C4-C5-N6-H23 -76°; C3-N7-C8-C9 126°, 0.41
4: C1-O2-C3-C4 2°; O2-C3-C4-C5 -180°; C3-C4-C5-N6 -66°; C4-C5-N6-H23 -60°; C3-N7-C8-C9 -172°, 0.71
5: C1-O2-C3-C4 1°; O2-C3-C4-C5 180°; C3-C4-C5-N6 178°; C4-C5-N6-H23 -171°; C3-N7-C8-C9 180°, 2.02

### CO/C(CCN)=N/Cc1ccccc1

1: C1-O2-C3-C4 -179°; O2-C3-C4-C5 58°; C3-C4-C5-N6 58°; C4-C5-N6-H22 -64°; C3-N7-C8-C9 80°, 0.00
2: C1-O2-C3-C4 -177°; O2-C3-C4-C5 76°; C3-C4-C5-N6 178°; C4-C5-N6-H22 56°; C3-N7-C8-C9 72°, 0.87
3: C1-O2-C3-C4 178°; O2-C3-C4-C5 -77°; C3-C4-C5-N6 -178°; C4-C5-N6-H22 -71°; C3-N7-C8-C9 -75°, 1.00
4: C1-O2-C3-C4 177°; O2-C3-C4-C5 -86°; C3-C4-C5-N6 180°; C4-C5-N6-H22 58°; C3-N7-C8-C9 84°, 1.77
5: C1-O2-C3-C4 178°; O2-C3-C4-C5 -86°; C3-C4-C5-N6 -179°; C4-C5-N6-H22 -66°; C3-N7-C8-C9 88°, 1.77

### CO/C(CCN)=N\Cc1ccccc1

1: C1-O2-C3-C4 3°; O2-C3-C4-C5 179°; C3-C4-C5-N6 -66°; C4-C5-N6-H22 58°; C3-N7-C8-C9 -179°, 0.00
2: C1-O2-C3-C4 -22°; O2-C3-C4-C5 -78°; C3-C4-C5-N6 -61°; C4-C5-N6-H22 -56°; C3-N7-C8-C9 82°, 0.98

### CO/C(CCO)=N\CC(N)=O

1: C1-O2-C3-C4 -5°; O2-C3-C4-C5 179°; C3-C4-C5-O6 63°; C4-C5-O6-H19 -60°; C3-N7-C8-C9 -171°; hydrogen bond O6-H···N7 2.12 Å, 0.00
2: C1-O2-C3-C4 -3°; O2-C3-C4-C5 174°; C3-C4-C5-O6 61°; C4-C5-O6-H19 -66°; C3-N7-C8-C9 83°; hydrogen bond O6-H···N7 2.04 Å, 1.51
3: C1-O2-C3-C4 -4°; O2-C3-C4-C5 102°; C3-C4-C5-O6 -52°; C4-C5-O6-H19 77°; C3-N7-C8-C9 -73°; hydrogen bond O6-H···O11 1.94 Å, 1.90
4: C1-O2-C3-C4 0°; O2-C3-C4-C5 -179°; C3-C4-C5-O6 179°; C4-C5-O6-H19 -179°; C3-N7-C8-C9 -179°, 2.67

### CO/C(CCO)=N\CCCO

1: C1-O2-C3-C4 -8°; O2-C3-C4-C5 -147°; C3-C4-C5-O6 65°; C4-C5-O6-H19 -95°; C3-N7-C8-C9 97°; hydrogen bond O6-H···O11 2.00 Å; hydrogen bond O11-H···N7 1.88 Å, 0.00
2: C1-O2-C3-C4 0°; O2-C3-C4-C5 169°; C3-C4-C5-O6 -69°; C4-C5-O6-H19 82°; C3-N7-C8-C9 177°; hydrogen bond O11-H···N7 1.90 Å, 0.26
3: C1-O2-C3-C4 -8°; O2-C3-C4-C5 176°; C3-C4-C5-O6 62°; C4-C5-O6-H19 -62°; C3-N7-C8-C9 85°; hydrogen bond O6-H···N7 2.05 Å, 2.03
4: C1-O2-C3-C4 3°; O2-C3-C4-C5 172°; C3-C4-C5-O6 63°; C4-C5-O6-H19 -61°; C3-N7-C8-C9 -87°; hydrogen bond O6-H···N7 2.04 Å, 2.07